Acidities, computed (gas phase, 298.15 K, ±0.5 kcal/mol)

CC1NCCCCN1

ion formed: atom | deprotonation enthalpy (kcal/mol)
CC1[N-]CCCCN1: N | 386.6

C=CC(N)C(=O)NCc1ccccc1

C=CC(N)C(=O)[N-]Cc1ccccc1: N | 351.0
C=C[C-](N)C(=O)NCc1ccccc1: C | 355.3
C=CC([NH-])C(=O)NCc1ccccc1: N | 372.7

CC(C)c1ccc(S)s1

CC(C)c1ccc([S-])s1: S | 336.4